Deprotonation enthalpies, calculated (gas phase, 298.15 K, machine-learned potential, ±0.5 kcal/mol)

**COCC(N)C(=O)O**

ion formed: atom | deprotonation enthalpy (kcal/mol)
- COCC(N)C(=O)[O-]: O | 339.7
- COC[C-](N)C(=O)O: C | 362.6

**COCCC(B(O)O)C(=O)O**

- COCCC(B(O)O)C(=O)[O-]: O | 331.3
- COCCC(B([O-])O)C(=O)O: O | 333.9
- COCC[C-](B(O)O)C(=O)O: C | 343.3

**COc1ccc(CC(C#N)C(=O)O)cc1**

- COc1ccc(CC(C#N)C(=O)[O-])cc1: O | 327.8
- COc1ccc(C[C-](C#N)C(=O)O)cc1: C | 335.2